Conformers (calculated, isolated molecules, atoms numbered as in the SMILES, hydrogens last, ±0.1 kcal/mol):

CCO[C@H](O)[C@H]1CCC[C@H]2[C@H]1C[C@@]1([C@](C)(N)C#N)NCCC[C@H]21:

| conformer | shape | ΔE (kcal/mol) |
| --- | --- | --- |
| 1 | C1-C2-O3-C4 -176°; C2-O3-C4-O5 -60°; O3-C4-O5-H30 90°; O3-C4-C6-C7 171°; C12-C13-C14-C15 75°; C4 on C6 axial; C23 on C10 equatorial; C12 on C11 equatorial; C12 on C13 equatorial; C14 on C13 axial; C10 on C23 equatorial; hydrogen bond N16-H···O3 2.08 Å | 0.00 |
| 2 | C1-C2-O3-C4 -177°; C2-O3-C4-O5 -63°; O3-C4-O5-H30 120°; O3-C4-C6-C7 71°; C12-C13-C14-C15 -176°; hydrogen bond O5-H···N18 2.03 Å; hydrogen bond N19-H···N16 2.26 Å | 0.65 |
| 3 | C1-C2-O3-C4 -179°; C2-O3-C4-O5 -66°; O3-C4-O5-H30 168°; O3-C4-C6-C7 58°; C12-C13-C14-C15 65°; hydrogen bond O5-H···N16 1.90 Å | 1.29 |
| 4 | C1-C2-O3-C4 -172°; C2-O3-C4-O5 -63°; O3-C4-O5-H30 162°; O3-C4-C6-C7 61°; C12-C13-C14-C15 83°; C4 on C6 axial; C23 on C10 equatorial; C12 on C11 equatorial; C12 on C13 equatorial; C14 on C13 axial; C10 on C23 equatorial; hydrogen bond O5-H···N16 1.99 Å | 1.69 |
| 5 | C1-C2-O3-C4 83°; C2-O3-C4-O5 -145°; O3-C4-O5-H30 43°; O3-C4-C6-C7 61°; C12-C13-C14-C15 -66° | 3.47 |

CCO[C@H](O)[C@H]1CCC[C@H]2[C@@H]1C[C@]1([C@](C)(N)C#N)NCCC[C@@H]21:

| conformer | shape | ΔE (kcal/mol) |
| --- | --- | --- |
| 1 | C1-C2-O3-C4 -174°; C2-O3-C4-O5 -65°; O3-C4-O5-H30 -67°; O3-C4-C6-C7 -171°; C12-C13-C14-C15 -87° | 0.00 |
| 2 | C1-C2-O3-C4 102°; C2-O3-C4-O5 -63°; O3-C4-O5-H30 -63°; O3-C4-C6-C7 68°; C12-C13-C14-C15 39°; hydrogen bond N16-H···N19 2.09 Å | 1.48 |
| 3 | C1-C2-O3-C4 -179°; C2-O3-C4-O5 -157°; O3-C4-O5-H30 47°; O3-C4-C6-C7 64°; C12-C13-C14-C15 -87° | 1.74 |
| 4 | C1-C2-O3-C4 100°; C2-O3-C4-O5 -66°; O3-C4-O5-H30 -63°; O3-C4-C6-C7 176°; C12-C13-C14-C15 162° | 2.28 |
| 5 | C1-C2-O3-C4 -107°; C2-O3-C4-O5 52°; O3-C4-O5-H30 61°; O3-C4-C6-C7 -174°; C12-C13-C14-C15 39°; hydrogen bond N16-H···N19 2.09 Å | 2.92 |